Distorted molecules: calculated positions (bohr), relaxed positions (bohr), forces (hartree/bohr, ±0.00018) and work on the way back, half of force times distance (hartree); atoms in the order of the SMILES, hydrogens last

**COCC(=O)CCC(=O)C=O**

atom,x (bohr),y (bohr),z (bohr),x0 (bohr),y0 (bohr),z0 (bohr),Fx (hartree/bohr),Fy (hartree/bohr),Fz (hartree/bohr),work (hartree)
C1,-6.263,-2.837,-0.703,-6.460,-2.853,-0.685,-0.0565,0.0298,0.0316,0.0056
O2,-3.893,-1.160,0.331,-4.312,-1.490,0.114,-0.1679,0.0004,-0.0326,0.0386
C3,-2.317,-2.685,-0.587,-2.097,-2.916,-0.187,0.1048,0.0744,0.5489,0.1127
C4,0.385,-1.513,0.454,0.199,-1.374,0.546,-0.0928,0.1017,-0.0593,0.0130
O5,2.251,-2.513,0.865,2.218,-2.418,0.813,0.0871,-0.0567,0.0243,-0.0048
C6,0.125,1.603,0.660,-0.125,1.438,0.864,-0.1721,-0.0825,-0.0333,0.0249
C7,2.217,2.856,1.162,2.389,2.715,1.335,0.1908,0.0010,0.0465,0.0204
C8,4.176,2.348,-0.747,4.106,2.506,-0.919,-0.0021,0.0332,-0.1567,0.0162
O9,3.437,1.853,-3.049,3.406,2.017,-3.041,0.0366,0.0039,0.0813,0.0001
C10,7.212,3.330,-0.494,6.907,3.027,-0.515,-0.1876,-0.0700,-0.0348,0.0396
O11,7.661,3.736,1.523,7.765,3.702,1.482,0.0839,0.0585,0.1630,0.0000
H12,-7.957,-1.579,-0.153,-8.093,-1.646,-0.393,0.0256,-0.0157,-0.0172,0.0008
H13,-6.238,-3.023,-3.061,-6.321,-3.343,-2.688,0.0069,-0.0026,0.0736,0.0139
H14,-6.766,-4.693,0.783,-6.688,-4.589,0.410,0.0330,0.0477,-0.0546,0.0140
H15,-1.939,-3.202,-1.930,-1.842,-3.490,-2.164,0.0928,-0.1670,-0.4750,0.0841
H16,-1.767,-4.457,1.068,-2.125,-4.631,0.969,-0.0306,0.0225,-0.0500,0.0060
H17,-1.150,1.638,2.352,-1.445,1.757,2.414,-0.0033,0.0105,-0.0205,0.0005
H18,-0.857,2.369,-1.226,-1.052,2.166,-0.826,0.0138,-0.0220,0.0454,0.0100
H19,3.467,1.972,2.652,3.365,1.925,2.965,-0.0235,0.0034,0.0128,0.0031
H20,2.404,4.755,1.630,2.137,4.728,1.726,-0.0115,0.0386,0.0070,0.0014
H21,8.036,2.911,-2.071,8.066,2.759,-2.225,0.0728,-0.0091,-0.1004,0.0095

Sum of the work: 0.4095 hartree. Energy above the relaxed shape: 0.3926 hartree

**Nc1ccc(COCOCCO)cc1**

atom,x (bohr),y (bohr),z (bohr),x0 (bohr),y0 (bohr),z0 (bohr),Fx (hartree/bohr),Fy (hartree/bohr),Fz (hartree/bohr),work (hartree)
N1,-5.673,-6.567,3.329,-5.771,-6.525,3.417,-0.0217,-0.0139,0.0021,0.0009
C2,-4.434,-4.310,2.789,-4.522,-4.300,2.750,-0.0375,-0.0032,0.0168,0.0013
C3,-4.286,-2.308,4.467,-4.185,-2.369,4.514,0.0057,-0.0323,0.0420,0.0023
C4,-2.824,-0.306,3.828,-2.840,-0.210,3.869,0.0333,0.0645,-0.0145,0.0025
C5,-1.681,0.097,1.395,-1.814,0.088,1.467,-0.0515,-0.0585,0.0349,0.0049
C6,-0.268,2.366,0.782,-0.332,2.392,0.794,-0.0241,0.0369,-0.0049,0.0012
O7,2.248,1.771,0.822,2.311,1.787,0.862,0.0543,0.0110,0.0113,0.0020
C8,3.818,3.967,0.356,3.858,3.894,0.375,0.0071,-0.0236,0.0291,0.0013
O9,3.526,4.746,-2.057,3.662,4.818,-2.080,0.0041,0.0155,-0.0081,0.0009
C10,4.916,3.429,-3.922,5.002,3.434,-3.961,-0.0218,0.0135,-0.0189,-0.0005
C11,3.628,1.125,-4.936,3.624,1.118,-4.931,-0.0170,-0.0127,0.0085,0.0001
O12,3.783,-1.052,-3.268,3.789,-1.009,-3.336,0.0081,0.0160,-0.0228,0.0011
C13,-2.148,-1.974,-0.277,-2.154,-1.850,-0.287,0.0526,0.1054,-0.0364,0.0066
C14,-3.571,-3.897,0.443,-3.481,-4.019,0.340,0.0006,-0.0844,-0.0696,0.0088
H15,-6.932,-6.308,4.743,-7.036,-6.326,4.823,0.0025,-0.0041,0.0015,0.0000
H16,-6.629,-7.472,1.866,-6.507,-7.483,1.950,0.0189,0.0169,0.0134,0.0016
H17,-4.783,-2.621,6.498,-4.969,-2.567,6.393,-0.0028,0.0072,-0.0214,0.0016
H18,-2.512,1.232,5.224,-2.589,1.265,5.263,-0.0044,-0.0130,-0.0082,-0.0002
H19,-0.747,3.055,-1.129,-0.816,3.071,-1.093,-0.0038,-0.0003,0.0056,0.0002
H20,-0.654,3.980,2.147,-0.694,3.917,2.144,0.0004,-0.0186,-0.0123,0.0006
H21,5.774,3.328,0.847,5.779,3.268,0.781,-0.0136,0.0033,-0.0087,0.0002
H22,3.320,5.524,1.670,3.310,5.454,1.608,-0.0041,-0.0090,-0.0096,0.0006
H23,5.124,4.817,-5.411,5.264,4.762,-5.513,-0.0012,0.0007,-0.0073,0.0003
H24,6.741,2.962,-3.348,6.857,2.881,-3.234,0.0333,-0.0078,0.0196,0.0034
H25,4.417,0.748,-6.840,4.482,0.566,-6.721,-0.0031,-0.0087,0.0148,0.0016
H26,1.614,1.606,-5.141,1.653,1.638,-5.310,0.0037,-0.0007,-0.0061,0.0006
H27,3.227,-0.438,-1.637,3.177,-0.507,-1.688,-0.0010,-0.0014,0.0004,0.0001
H28,-1.361,-1.566,-2.255,-1.349,-1.676,-2.161,-0.0157,-0.0222,0.0273,0.0024
H29,-3.772,-5.508,-0.987,-3.708,-5.513,-1.038,-0.0012,0.0234,0.0213,-0.0006

Sum of the work: 0.0456 hartree. Energy above the relaxed shape: 0.0455 hartree